Relaxed molecules, calculated positions (Å). Atoms in no particular order

atom x y z
C1 -1.355 1.118 -2.827
C2 -0.263 0.200 -0.871
H3 0.363 1.986 -1.872
H4 1.678 -0.398 -0.053
C5 -1.196 -0.839 -0.868
H6 -2.911 -1.712 -1.811
C7 -2.195 -0.902 -1.830
H8 -1.136 -1.599 -0.097
H9 1.195 0.000 3.636
H10 -1.415 1.883 -3.588
H11 2.193 1.690 1.106
H12 1.718 -2.432 3.323
C13 0.479 0.378 1.601
O14 2.555 -0.805 2.240
C15 0.823 0.237 0.148
H16 0.561 2.387 0.655
C17 -0.355 1.177 -1.861
H18 -0.570 0.514 1.831
C19 1.153 1.511 0.876
C20 -2.278 0.078 -2.814
H21 -3.056 0.033 -3.562
C22 1.244 -0.388 2.624
C23 1.553 -1.807 2.456
H24 1.217 -2.308 1.556

Bonds of each atom but hydrogen, with their lengths:
C1: H10 1.081, C17 1.392, C20 1.391
C2: C5 1.396, C15 1.490, C17 1.394
C5: C2 1.396, C7 1.388, H8 1.084
C7: C5 1.388, H6 1.081, C20 1.391
C13: C15 1.500, H18 1.082, C19 1.505, C22 1.489
O14: C22 1.428, C23 1.433
C15: C2 1.490, H4 1.084, C13 1.500, C19 1.504
C17: C1 1.392, C2 1.394, H3 1.082
C19: H11 1.080, C13 1.505, C15 1.504, H16 1.080
C20: C1 1.391, C7 1.391, H21 1.080
C22: H9 1.085, C13 1.489, O14 1.428, C23 1.462
C23: H12 1.081, O14 1.433, C22 1.462, H24 1.083

Aromatic bonds: C1:C17, C1:C20, C2:C5, C2:C17, C5:C7, C7:C20

SMILES: c1ccc([C@H]2C[C@@H]2[C@H]2CO2)cc1

Atoms in the order of the SMILES: C20, C7, C5, C2, C15, C19, C13, C22, C23, O14, C17, C1


atom x y z
H1 0.470 -1.958 0.939
C2 0.613 0.169 1.300
H3 -2.571 -1.127 -1.031
H4 1.311 0.038 2.127
C5 -1.779 -1.282 -0.274
H6 -0.386 0.252 1.732
H7 0.720 2.322 1.131
C8 0.190 1.519 -0.766
C9 -0.383 -0.914 -0.731
C10 0.654 -1.044 0.378
H11 -0.158 -1.619 -1.541
H12 -0.960 0.600 -2.256
H13 1.644 -1.121 -0.077
H14 2.018 1.485 0.317
O15 -2.056 -1.710 0.818
H16 0.147 2.478 -1.268
C17 0.945 1.441 0.528
C18 -0.418 0.471 -1.328

Bonds of each atom but hydrogen, with their lengths:
C2: H4 1.090, H6 1.092, C10 1.524, C17 1.525
C5: H3 1.106, C9 1.514, O15 1.205
C8: H16 1.083, C17 1.500, C18 1.336
C9: C5 1.514, C10 1.524, H11 1.097, C18 1.509
C10: H1 1.088, C2 1.524, C9 1.524, H13 1.092
O15: C5 1.205
C17: C2 1.525, H7 1.091, C8 1.500, H14 1.094
C18: C8 1.336, C9 1.509, H12 1.082

Double bonds: C5=O15, C8=C18

SMILES: O=C[C@H]1C=CCCC1

Atoms in the order of the SMILES: O15, C5, C9, C18, C8, C17, C2, C10


atom x y z
H1 0.976 -1.643 1.590
C2 -0.554 0.345 -1.220
C3 -1.218 2.419 -0.187
C4 0.735 1.244 0.593
C5 0.536 0.243 -0.357
O6 -0.245 -2.571 0.221
C7 -1.426 1.425 -1.137
H8 -2.267 1.491 -1.813
H9 1.731 -2.871 0.550
C10 -0.133 2.325 0.679
H11 1.458 -1.376 -1.413
C12 1.034 -2.035 0.574
H13 2.471 -0.654 -0.168
H14 0.039 3.096 1.417
H15 -0.723 -0.430 -1.956
H16 -1.893 3.260 -0.123
C17 1.448 -0.951 -0.409
H18 1.579 1.177 1.269
N19 -1.241 -2.060 1.101
O20 -2.305 -2.433 0.788

Bonds of each atom but hydrogen, with their lengths:
C2: C5 1.394, C7 1.391, H15 1.082
C3: C7 1.391, C10 1.391, H16 1.080
C4: C5 1.394, C10 1.389, H18 1.083
C5: C2 1.394, C4 1.394, C17 1.503
O6: C12 1.431, N19 1.424
C7: C2 1.391, C3 1.391, H8 1.081
C10: C3 1.391, C4 1.389, H14 1.081
C12: H1 1.091, O6 1.431, H9 1.089, C17 1.521
C17: C5 1.503, H11 1.090, C12 1.521, H13 1.092
N19: O6 1.424, O20 1.170
O20: N19 1.170

Double bond: N19=O20
Aromatic bonds: C2:C5, C2:C7, C3:C7, C3:C10, C4:C5, C4:C10

SMILES: O=NOCCc1ccccc1

Atoms in the order of the SMILES: O20, N19, O6, C12, C17, C5, C4, C10, C3, C7, C2


atom x y z
C1 -1.834 -0.053 -0.057
H2 -2.870 0.040 0.236
C3 1.604 0.575 1.439
H4 1.860 -0.377 -1.119
H5 -1.087 0.701 1.807
H6 2.500 0.903 0.917
C7 -1.521 -0.542 -1.320
C8 0.834 -0.279 -0.796
H9 -2.281 -0.835 -2.027
H10 1.281 1.374 2.103
C11 0.516 0.207 0.470
H12 1.874 -0.282 2.056
C13 -0.828 0.319 0.828
C14 -0.185 -0.642 -1.658
F15 0.141 -1.109 -2.877

Bonds of each atom but hydrogen, with their lengths:
C1: H2 1.081, C7 1.390, C13 1.391
C3: H6 1.088, H10 1.088, C11 1.503, H12 1.090
C7: C1 1.390, H9 1.079, C14 1.382
C8: H4 1.080, C11 1.393, C14 1.383
C11: C3 1.503, C8 1.393, C13 1.395
C13: C1 1.391, H5 1.082, C11 1.395
C14: C7 1.382, C8 1.383, F15 1.345
F15: C14 1.345

Aromatic bonds: C1:C7, C1:C13, C7:C14, C8:C11, C8:C14, C11:C13

SMILES: Cc1cccc(F)c1

Atoms in the order of the SMILES: C3, C11, C13, C1, C7, C14, F15, C8


atom x y z
N1 -2.134 -1.442 -0.822
H2 2.304 3.514 0.671
C3 -3.153 0.755 -0.765
O4 -1.437 -0.578 1.156
N5 -2.965 1.884 -0.933
C6 0.944 -1.339 -1.215
C7 2.559 0.214 -0.063
H8 -0.835 0.307 2.852
H9 0.364 -1.274 -2.136
C10 -0.412 -0.385 2.132
H11 -0.168 -1.322 2.630
H12 -0.168 -3.050 -0.522
H13 -4.108 -1.013 -1.300
H14 -0.400 1.010 -1.504
C15 -1.225 -1.338 0.063
H16 -3.753 -0.846 0.424
C17 1.366 0.032 -0.765
C18 0.527 1.129 -0.958
H19 3.223 -0.629 0.085
C20 2.043 2.544 0.268
H21 1.822 -1.953 -1.414
H22 0.477 0.052 1.686
C23 -3.359 -0.690 -0.582
C24 0.081 -2.054 -0.160
H25 0.184 3.208 -0.587
C26 2.898 1.461 0.449
H27 0.642 -2.159 0.766
C28 0.858 2.377 -0.439
H29 3.827 1.588 0.986

Bonds of each atom but hydrogen, with their lengths:
N1: C15 1.273, C23 1.457
C3: N5 1.157, C23 1.471
O4: C10 1.428, C15 1.348
N5: C3 1.157
C6: H9 1.090, C17 1.503, H21 1.090, C24 1.539
C7: C17 1.396, H19 1.083, C26 1.390
C10: O4 1.428, H8 1.085, H11 1.089, H22 1.086
C15: N1 1.273, O4 1.348, C24 1.506
C17: C6 1.503, C7 1.396, C18 1.394
C18: H14 1.082, C17 1.394, C28 1.392
C20: H2 1.082, C26 1.392, C28 1.390
C23: N1 1.457, C3 1.471, H13 1.087, H16 1.092
C24: C6 1.539, H12 1.089, C15 1.506, H27 1.088
C26: C7 1.390, C20 1.392, H29 1.081
C28: C18 1.392, C20 1.390, H25 1.080

Double bond: N1=C15
Triple bond: C3#N5
Aromatic bonds: C7:C17, C7:C26, C17:C18, C18:C28, C20:C26, C20:C28

SMILES: CO/C(CCc1ccccc1)=N\CC#N

Atoms in the order of the SMILES: C10, O4, C15, C24, C6, C17, C18, C28, C20, C26, C7, N1, C23, C3, N5


atom x y z
C1 -0.875 -0.800 -0.143
H2 -3.051 -2.165 -1.176
H3 -2.451 -2.280 -2.836
C4 2.875 0.671 2.377
C5 -2.154 -2.195 -1.791
C6 0.642 0.422 1.348
C7 1.726 1.387 1.688
F8 2.456 0.146 3.551
H9 3.318 -0.116 1.768
C10 -2.114 0.319 -1.969
H11 -2.406 0.271 -3.016
C12 -1.329 -0.938 -1.583
H13 0.623 0.738 -0.728
H14 1.345 2.122 2.407
H15 -0.424 -0.978 -2.198
H16 -1.534 1.229 -1.820
C17 0.202 0.201 0.110
F18 3.846 1.583 2.666
H19 2.876 2.644 0.777
H20 -3.020 0.392 -1.366
H21 -1.594 -3.086 -1.513
O22 -1.367 -1.448 0.758
H23 0.203 -0.130 2.172
O24 2.204 2.011 0.519

Bonds of each atom but hydrogen, with their lengths:
C1: C12 1.516, C17 1.492, O22 1.214
C4: C7 1.519, F8 1.353, H9 1.089, F18 1.363
C5: H2 1.088, H3 1.090, C12 1.518, H21 1.088
C6: C7 1.491, C17 1.332, H23 1.085
C7: C4 1.519, C6 1.491, H14 1.097, O24 1.409
F8: C4 1.353
C10: H11 1.088, C12 1.531, H16 1.089, H20 1.091
C12: C1 1.516, C5 1.518, C10 1.531, H15 1.095
C17: C1 1.492, C6 1.332, H13 1.081
F18: C4 1.363
O22: C1 1.214
O24: C7 1.409, H19 0.959

Double bonds: C1=O22, C6=C17

SMILES: CC(C)C(=O)/C=C/[C@H](O)C(F)F

Atoms in the order of the SMILES: C5, C12, C10, C1, O22, C17, C6, C7, O24, C4, F18, F8